Conformers (computed, gas phase, atoms numbered as in the SMILES, hydrogens last, from a machine-learned potential, ±0.4 kJ/mol):

**O/N=C\[C@@H]1CCOC[C@@H]1B(O)O**

conformer: shape, relative energy (kJ/mol)
1: H13-O1-N2-C3 177°; N2-C3-C4-C5 -160°; C8-C9-B10-O11 -24°; C9-B10-O11-H23 -3°; C9-B10-O12-H24 0°; C3 on C4 equatorial; B10 on C9 axial; hydrogen bond O11-H···O7 1.98 Å, 0.0
2: H13-O1-N2-C3 -178°; N2-C3-C4-C5 -87°; C8-C9-B10-O11 -32°; C9-B10-O11-H23 1°; C9-B10-O12-H24 -4°; C3 on C4 equatorial; B10 on C9 axial; hydrogen bond O11-H···O7 1.96 Å, 5.6
3: H13-O1-N2-C3 -178°; N2-C3-C4-C5 -81°; C8-C9-B10-O11 -126°; C9-B10-O11-H23 180°; C9-B10-O12-H24 -179°; C3 on C4 equatorial; B10 on C9 axial, 18.1
4: H13-O1-N2-C3 -178°; N2-C3-C4-C5 -76°; C8-C9-B10-O11 -179°; C9-B10-O11-H23 179°; C9-B10-O12-H24 179°; C3 on C4 axial; B10 on C9 equatorial, 20.1
5: H13-O1-N2-C3 -178°; N2-C3-C4-C5 -78°; C8-C9-B10-O11 -7°; C9-B10-O11-H23 -180°; C9-B10-O12-H24 178°; C3 on C4 axial; B10 on C9 equatorial, 20.2

**O/N=C\[C@@H]1CCOC[C@H]1B(O)O**

1: H13-O1-N2-C3 -179°; N2-C3-C4-C5 -130°; C8-C9-B10-O11 113°; C9-B10-O11-H23 7°; C9-B10-O12-H24 -3°; C3 on C4 equatorial; B10 on C9 equatorial; hydrogen bond O11-H···O1 1.90 Å, 0.0
2: H13-O1-N2-C3 -178°; N2-C3-C4-C5 -83°; C8-C9-B10-O11 64°; C9-B10-O11-H23 180°; C9-B10-O12-H24 0°; C3 on C4 equatorial; B10 on C9 equatorial, 5.2
3: H13-O1-N2-C3 177°; N2-C3-C4-C5 -146°; C8-C9-B10-O11 -144°; C9-B10-O11-H23 -176°; C9-B10-O12-H24 178°; C3 on C4 equatorial; B10 on C9 equatorial, 14.0
4: H13-O1-N2-C3 -179°; N2-C3-C4-C5 -81°; C8-C9-B10-O11 36°; C9-B10-O11-H23 178°; C9-B10-O12-H24 -177°; C3 on C4 equatorial; B10 on C9 equatorial, 14.1
5: H13-O1-N2-C3 -178°; N2-C3-C4-C5 -79°; C8-C9-B10-O11 -61°; C9-B10-O11-H23 179°; C9-B10-O12-H24 -180°; C3 on C4 equatorial; B10 on C9 equatorial, 14.8

**O/N=C\[C@@H]1CCOC[C@@H]1/C=N\O**

1: H13-O1-N2-C3 -178°; N2-C3-C4-C5 -79°; C8-C9-C10-N11 141°; C10-N11-O12-H24 -178°; C3 on C4 equatorial; C10 on C9 axial, 0.0
2: H13-O1-N2-C3 178°; N2-C3-C4-C5 -140°; C8-C9-C10-N11 78°; C10-N11-O12-H24 179°; C3 on C4 axial; C10 on C9 equatorial, 6.9
3: H13-O1-N2-C3 177°; N2-C3-C4-C5 33°; C8-C9-C10-N11 136°; C10-N11-O12-H24 179°; C3 on C4 equatorial; C10 on C9 axial, 17.7
4: H13-O1-N2-C3 177°; N2-C3-C4-C5 -138°; C8-C9-C10-N11 77°; C10-N11-O12-H24 178°, 22.7

**O/N=C\[C@@H]1CCOC[C@H]1/C=N\O**

1: H13-O1-N2-C3 179°; N2-C3-C4-C5 -134°; C8-C9-C10-N11 -78°; C10-N11-O12-H24 -178°; C3 on C4 equatorial; C10 on C9 equatorial, 0.0
2: H13-O1-N2-C3 -178°; N2-C3-C4-C5 -85°; C8-C9-C10-N11 -80°; C10-N11-O12-H24 -178°; C3 on C4 equatorial; C10 on C9 equatorial, 0.5
3: H13-O1-N2-C3 -180°; N2-C3-C4-C5 -130°; C8-C9-C10-N11 -124°; C10-N11-O12-H24 -179°; C3 on C4 equatorial; C10 on C9 equatorial, 3.4
4: H13-O1-N2-C3 -179°; N2-C3-C4-C5 -125°; C8-C9-C10-N11 62°; C10-N11-O12-H24 176°; C3 on C4 equatorial; C10 on C9 equatorial, 10.8
5: H13-O1-N2-C3 178°; N2-C3-C4-C5 66°; C8-C9-C10-N11 -80°; C10-N11-O12-H24 -178°; C3 on C4 equatorial; C10 on C9 equatorial, 10.9